**Vibrations, computed (isolated molecules, harmonic)**

CC(=O)OCC(O)(O)CN, C5H11NO4

Harmonic vibrations (cm^-1): 36, 64, 83, 97, 151, 205, 272, 284, 322, 337, 377, 399, 445, 506, 530, 603, 623, 656, 684, 795, 860, 876, 952, 975, 1006, 1072, 1075, 1085, 1107, 1129, 1175, 1245, 1271, 1310, 1325, 1360, 1398, 1411, 1425, 1480, 1488, 1491, 1503, 1509, 1651, 1794, 3040, 3067, 3092, 3107, 3143, 3157, 3183, 3522, 3613, 3700, 3793
Zero-point energy: 4.765 eV
Entropy at 298.15 K (vibrations below 60 cm^-1 counted as 60): 436.2 J/(mol K)
Rotational constants (GHz): 2.656, 0.773, 0.729

CN(C)C/C(CN)=N/O, C5H13N3O

Harmonic vibrations (cm^-1): 61, 70, 85, 130, 244, 255, 266, 311, 318, 350, 365, 389, 420, 424, 465, 638, 655, 827, 871, 900, 931, 952, 1022, 1062, 1070, 1108, 1124, 1162, 1182, 1210, 1284, 1302, 1306, 1367, 1383, 1398, 1429, 1444, 1471, 1488, 1491, 1493, 1506, 1507, 1519, 1656, 1706, 2948, 2953, 2972, 3062, 3072, 3079, 3081, 3125, 3126, 3130, 3498, 3587, 3850
Zero-point energy: 5.275 eV
Entropy at 298.15 K (vibrations below 60 cm^-1 counted as 60): 422.3 J/(mol K)
Rotational constants (GHz): 2.596, 1.004, 0.906

CN(C)C/C(CN)=N\O, C5H13N3O

Harmonic vibrations (cm^-1): 50, 93, 104, 171, 212, 256, 270, 280, 294, 340, 369, 393, 415, 430, 489, 570, 622, 813, 881, 886, 950, 979, 1023, 1065, 1070, 1082, 1124, 1173, 1184, 1214, 1295, 1306, 1307, 1333, 1379, 1394, 1441, 1445, 1469, 1490, 1491, 1496, 1506, 1508, 1520, 1647, 1717, 2951, 2956, 2992, 3014, 3074, 3078, 3080, 3114, 3124, 3126, 3502, 3594, 3852
Zero-point energy: 5.270 eV
Entropy at 298.15 K (vibrations below 60 cm^-1 counted as 60): 419.3 J/(mol K)
Rotational constants (GHz): 1.868, 1.255, 0.915